# Calculated bond lengths and angles (gas phase, atoms numbered as in the SMILES, hydrogens last)

## CS[C@H]1CNC[C@](S)([C@@H](C)C(=O)O)C1

| bond | length (Å) |
| --- | --- |
| C1-S2 | 1.802 |
| S2-C3 | 1.810 |
| C3-C4 | 1.528 |
| C4-N5 | 1.457 |
| N5-C6 | 1.451 |
| C6-C7 | 1.543 |
| C7-S8 | 1.827 |
| C7-C9 | 1.552 |
| C9-C10 | 1.526 |
| C9-C11 | 1.511 |
| C11=O12 | 1.205 |
| C11-O13 | 1.349 |
| C7-C14 | 1.538 |
| C14-C3 | 1.528 |

| angle | value (degrees) |
| --- | --- |
| C1-S2-C3 | 100.0 |
| S2-C3-C4 | 112.7 |
| S2-C3-C14 | 107.5 |
| C4-C3-C14 | 109.3 |
| C3-C4-N5 | 113.3 |
| C4-N5-C6 | 112.6 |
| N5-C6-C7 | 114.7 |
| C6-C7-S8 | 104.9 |
| C6-C7-C9 | 110.3 |
| C6-C7-C14 | 107.8 |
| S8-C7-C9 | 112.6 |
| S8-C7-C14 | 109.6 |
| C9-C7-C14 | 111.4 |
| C7-C9-C10 | 115.1 |

## CS[C@H]1CNC[C@@](S)([C@H](C)C(=O)O)C1

| bond | length (Å) |
| --- | --- |
| C1-S2 | 1.803 |
| S2-C3 | 1.811 |
| C3-C4 | 1.526 |
| C4-N5 | 1.458 |
| N5-C6 | 1.450 |
| C6-C7 | 1.542 |
| C7-S8 | 1.831 |
| C7-C9 | 1.548 |
| C9-C10 | 1.527 |
| C9-C11 | 1.512 |
| C11=O12 | 1.206 |
| C11-O13 | 1.348 |
| C7-C14 | 1.538 |
| C14-C3 | 1.523 |

| angle | value (degrees) |
| --- | --- |
| C1-S2-C3 | 102.7 |
| S2-C3-C4 | 113.1 |
| S2-C3-C14 | 112.8 |
| C4-C3-C14 | 110.7 |
| C3-C4-N5 | 113.0 |
| C4-N5-C6 | 112.2 |
| N5-C6-C7 | 115.0 |
| C6-C7-S8 | 105.9 |
| C6-C7-C9 | 109.0 |
| C6-C7-C14 | 108.5 |
| S8-C7-C9 | 112.9 |
| S8-C7-C14 | 111.1 |
| C9-C7-C14 | 109.4 |
| C7-C9-C10 | 115.3 |

## CS[C@H]1CNCC[C@]1(/C=N/c1ccccc1)[C@H](C)c1ccccc1

| bond | length (Å) |
| --- | --- |
| C1-S2 | 1.803 |
| S2-C3 | 1.832 |
| C3-C4 | 1.525 |
| C4-N5 | 1.455 |
| N5-C6 | 1.456 |
| C6-C7 | 1.522 |
| C7-C8 | 1.539 |
| C8-C9 | 1.511 |
| C9=N10 | 1.273 |
| N10-C11 | 1.411 |
| C11:C12 | 1.395 |
| C12:C13 | 1.388 |
| C13:C14 | 1.393 |
| C14:C15 | 1.390 |
| C15:C16 | 1.391 |
| C8-C17 | 1.571 |
| C17-C18 | 1.529 |
| C17-C19 | 1.517 |
| C19:C20 | 1.396 |
| C20:C21 | 1.391 |
| C21:C22 | 1.390 |
| C22:C23 | 1.391 |
| C23:C24 | 1.391 |
| C8-C3 | 1.547 |
| C16:C11 | 1.396 |
| C24:C19 | 1.398 |

| angle | value (degrees) |
| --- | --- |
| C1-S2-C3 | 99.9 |
| S2-C3-C4 | 108.4 |
| S2-C3-C8 | 111.8 |
| C4-C3-C8 | 110.4 |
| C3-C4-N5 | 108.7 |
| C4-N5-C6 | 112.1 |
| N5-C6-C7 | 109.2 |
| C6-C7-C8 | 112.9 |
| C7-C8-C9 | 108.0 |
| C7-C8-C17 | 110.2 |
| C7-C8-C3 | 108.0 |
| C9-C8-C17 | 109.2 |
| C9-C8-C3 | 109.9 |
| C17-C8-C3 | 111.5 |